# Geometry and vibrations, calculated (gas phase, Å, at the energy minimum)

## N#CC/C=C\OCCCl, C6H8ClNO

17
C6H8ClNO
H 2.555 -0.832 -0.092
H -2.494 0.049 -1.324
H 1.424 -2.631 1.420
H -1.858 1.780 0.333
O -0.713 -0.484 -0.537
C -1.443 1.806 -0.669
N 2.122 -0.399 3.506
Cl -2.428 2.923 -1.643
C 1.662 -0.930 2.588
H -0.432 2.202 -0.634
C 0.632 -0.395 -0.724
H 0.008 -1.592 1.502
C 1.504 -0.909 0.139
C 1.092 -1.592 1.411
H -1.103 0.478 -2.331
C -1.478 0.432 -1.307
H 0.950 0.094 -1.639

Harmonic vibrations (cm^-1): 17, 37, 75, 93, 170, 185, 252, 326, 354, 402, 445, 574, 673, 752, 790, 798, 921, 940, 941, 981, 1066, 1075, 1098, 1153, 1222, 1261, 1278, 1294, 1324, 1338, 1402, 1439, 1476, 1500, 1516, 1729, 2297, 3048, 3062, 3095, 3122, 3135, 3158, 3165, 3217
Zero-point energy: 83.2 kcal/mol
Entropy at 298.15 K (vibrations below 60 cm^-1 counted as 60): 423.3 J/(mol K)
Rotational constants (GHz): 2.987, 0.466, 0.425

## N#CC/C=C/OCCF, C6H8FNO

17
C6H8FNO
C 0.550 2.397 1.040
C -0.718 -2.867 -0.947
H 0.082 -3.547 -1.239
F -1.454 -3.476 0.053
H 0.355 -1.738 0.514
H 1.226 0.366 0.469
C -0.859 0.570 0.166
H -1.381 -2.689 -1.792
H -0.395 2.940 1.043
C 0.352 0.998 0.530
H -1.728 1.212 0.223
C 1.509 3.147 0.221
N 2.276 3.717 -0.428
C -0.139 -1.577 -0.447
H 0.596 -1.200 -1.166
H 0.925 2.395 2.065
O -1.197 -0.647 -0.305

Harmonic vibrations (cm^-1): 45, 51, 88, 134, 170, 241, 304, 335, 336, 369, 467, 560, 679, 802, 869, 916, 923, 939, 970, 1077, 1116, 1118, 1148, 1215, 1265, 1270, 1304, 1317, 1348, 1387, 1408, 1452, 1472, 1502, 1507, 1714, 2297, 3017, 3054, 3064, 3075, 3103, 3128, 3195, 3209
Zero-point energy: 84.3 kcal/mol
Entropy at 298.15 K (vibrations below 60 cm^-1 counted as 60): 409.6 J/(mol K)
Rotational constants (GHz): 5.739, 0.518, 0.498

## N#CC/C=C/OC[N+](=O)[O-], C5H6N2O3

16
C5H6N2O3
H -1.201 -1.256 0.940
O -1.110 0.839 -2.320
H -0.163 1.908 1.976
O -0.527 -1.364 -0.956
C 0.180 0.873 2.023
H 0.381 -1.601 -2.722
C 0.230 0.280 0.640
H 0.895 0.785 -0.046
H 1.179 0.894 2.462
C -0.510 -0.763 0.274
N 0.025 0.436 -2.453
C -0.699 0.143 2.935
C 0.389 -0.924 -1.875
O 0.937 0.999 -3.040
N -1.399 -0.451 3.636
H 1.393 -0.799 -1.473

Harmonic vibrations (cm^-1): 36, 42, 86, 119, 190, 220, 267, 350, 354, 369, 476, 568, 586, 689, 728, 790, 887, 906, 962, 974, 1054, 1064, 1123, 1239, 1246, 1297, 1326, 1357, 1380, 1390, 1407, 1481, 1496, 1636, 1723, 2304, 3054, 3090, 3094, 3177, 3192, 3226
Zero-point energy: 72.8 kcal/mol
Entropy at 298.15 K (vibrations below 60 cm^-1 counted as 60): 415.0 J/(mol K)
Rotational constants (GHz): 3.247, 0.630, 0.592

## N#CC/C=C\OCc1ccc(C#N)cc1, C12H10N2O

25
C12H10N2O
C 2.716 1.905 -3.001
C -0.504 0.155 -2.393
H 1.176 -0.745 0.412
O -1.312 -1.225 0.892
C -0.258 -0.458 -1.167
H -1.466 0.033 -2.873
N 3.527 2.561 -3.504
C -1.316 -1.318 -0.527
H -1.139 -1.609 3.554
H -1.838 1.262 3.005
N 1.797 -0.767 2.873
H -2.243 0.625 0.687
C -1.484 0.310 2.644
C 1.707 1.096 -2.379
C -1.717 -0.024 1.377
C -0.724 -0.601 3.575
H 2.915 0.631 -0.663
H -0.781 -0.241 4.600
C 0.690 -0.699 3.199
C 0.979 -0.286 -0.546
C 0.473 0.925 -3.007
C 1.959 0.491 -1.146
H -2.303 -1.054 -0.915
H -1.136 -2.370 -0.741
H 0.285 1.402 -3.957

Harmonic vibrations (cm^-1): 24, 25, 48, 67, 100, 130, 150, 191, 222, 253, 334, 347, 375, 406, 421, 432, 504, 548, 558, 602, 652, 697, 704, 728, 745, 830, 848, 869, 908, 929, 945, 963, 978, 1007, 1035, 1040, 1081, 1133, 1152, 1198, 1220, 1236, 1238, 1270, 1302, 1323, 1335, 1344, 1393, 1425, 1447, 1472, 1503, 1548, 1615, 1662, 1718, 2281, 2296, 3031, 3068, 3110, 3125, 3169, 3179, 3204, 3210, 3216, 3231
Zero-point energy: 120.6 kcal/mol
Entropy at 298.15 K (vibrations below 60 cm^-1 counted as 60): 495.9 J/(mol K)
Rotational constants (GHz): 1.112, 0.328, 0.276